Geometry and vibrations, computed (gas phase, Å, at the energy minimum)

C#C[C@]1(C=O)[C@@H](Cl)CCC[C@H]1F, C9H10ClFO

Vibrational wavenumbers, cm⁻¹: 61, 80, 114, 142, 159, 177, 204, 233, 292, 332, 348, 392, 431, 483, 510, 518, 549, 586, 660, 673, 780, 786, 856, 882, 920, 954, 994, 1008, 1073, 1096, 1108, 1130, 1161, 1188, 1214, 1227, 1277, 1301, 1344, 1348, 1380, 1382, 1391, 1409, 1431, 1491, 1496, 1507, 1779, 2178, 2985, 3026, 3047, 3068, 3069, 3079, 3099, 3125, 3128, 3461
Zero-point energy: 107.4 kcal/mol
Entropy at 298.15 K (vibrations below 60 cm^-1 counted as 60): 447.1 J/(mol K)
Rotational constants (GHz): 0.993, 0.829, 0.624

22
C#C[C@]1(C=O)[C@@H](Cl)CCC[C@H]1F
C -0.937 1.685 0.426
H 1.937 -1.497 1.882
F -2.314 -0.737 0.571
H -0.300 -0.454 2.184
H -0.484 -2.162 1.776
C -1.325 0.622 -1.735
H 1.096 -0.274 -1.573
C -0.142 -1.196 1.404
C -0.981 -0.837 0.201
H -1.642 2.407 -0.013
O -0.491 1.830 1.534
C 0.937 0.448 -0.772
C -0.581 0.491 -0.482
C -1.950 0.734 -2.758
H 1.697 0.872 1.183
H -0.919 -1.625 -0.554
Cl 1.464 2.023 -1.447
H -2.496 0.831 -3.664
C 1.330 -1.249 1.012
H 1.491 -2.043 0.277
H 2.825 0.041 0.114
C 1.784 0.088 0.433

NC[C@H](CC(=O)O)OC(F)(F)F, C5H8F3NO3

Vibrational wavenumbers, cm⁻¹: 36, 41, 57, 79, 104, 174, 201, 215, 269, 280, 358, 405, 445, 476, 526, 565, 598, 634, 659, 668, 687, 834, 853, 884, 907, 956, 1060, 1090, 1111, 1144, 1173, 1188, 1210, 1225, 1276, 1304, 1315, 1342, 1361, 1397, 1442, 1453, 1471, 1505, 1661, 1817, 2983, 3072, 3106, 3112, 3123, 3521, 3608, 3770
Zero-point energy: 92.6 kcal/mol
Entropy at 298.15 K (vibrations below 60 cm^-1 counted as 60): 464.7 J/(mol K)
Rotational constants (GHz): 1.351, 0.563, 0.457

20
NC[C@H](CC(=O)O)OC(F)(F)F
F -1.514 -2.286 -0.761
C -1.057 0.739 -0.363
H -1.327 3.203 -2.352
H 0.555 -0.627 -0.837
H 1.528 1.352 0.268
C 1.142 0.524 0.861
H 0.654 0.939 1.752
C 0.086 -0.175 0.036
F 0.419 -2.985 -0.154
O 0.391 1.753 -2.006
F -1.259 -3.199 1.177
H -1.885 0.154 -0.764
H 1.927 -1.105 1.798
C -0.691 -2.396 0.294
O -1.645 2.617 -1.653
H -1.445 1.275 0.503
H 3.001 0.098 1.584
O -0.454 -1.221 0.886
C -0.659 1.732 -1.418
N 2.233 -0.392 1.149

CC(=O)O/C=C/CCCl, C6H9ClO2

Vibrational wavenumbers, cm⁻¹: 25, 54, 69, 90, 107, 152, 213, 291, 354, 374, 492, 516, 598, 650, 695, 838, 842, 916, 969, 977, 1014, 1034, 1072, 1129, 1145, 1186, 1241, 1267, 1298, 1327, 1347, 1386, 1412, 1478, 1480, 1487, 1492, 1732, 1817, 3036, 3068, 3080, 3095, 3143, 3156, 3185, 3189, 3223
Zero-point energy: 89.7 kcal/mol
Entropy at 298.15 K (vibrations below 60 cm^-1 counted as 60): 433.5 J/(mol K)
Rotational constants (GHz): 3.990, 0.431, 0.404

18
CC(=O)O/C=C/CCCl
H 0.108 2.623 -3.284
C 0.418 -2.107 3.078
H 1.054 2.394 -1.800
C -0.659 0.626 -0.569
H -1.629 1.083 -2.415
H 0.698 -1.212 3.629
H 0.540 -1.139 -0.741
C -0.618 1.034 -2.006
Cl -0.857 3.702 -1.447
H 1.022 -2.949 3.394
C 0.057 2.377 -2.228
O -0.107 -0.796 1.208
H -1.208 1.246 0.128
C 0.615 -1.876 1.613
C -0.036 -0.461 -0.130
H -0.633 -2.303 3.277
O 1.301 -2.532 0.879
H -0.068 0.289 -2.586

CC(C)c1ncc(C(=O)O)cn1, C8H10N2O2

Vibrational wavenumbers, cm⁻¹: 24, 61, 68, 146, 188, 229, 230, 262, 296, 314, 384, 400, 471, 532, 536, 605, 622, 655, 719, 774, 830, 837, 920, 939, 979, 989, 1010, 1052, 1081, 1134, 1136, 1190, 1213, 1226, 1259, 1308, 1357, 1381, 1395, 1398, 1413, 1425, 1483, 1494, 1499, 1509, 1526, 1596, 1642, 1805, 3038, 3040, 3082, 3116, 3118, 3124, 3130, 3190, 3197, 3776
Zero-point energy: 110.6 kcal/mol
Entropy at 298.15 K (vibrations below 60 cm^-1 counted as 60): 440.9 J/(mol K)
Rotational constants (GHz): 2.680, 0.472, 0.439

22
CC(C)c1ncc(C(=O)O)cn1
H -2.268 -1.191 -0.698
H 0.088 -2.985 0.049
H -1.385 -2.506 -2.630
H -1.263 -2.581 1.114
H 0.245 -1.919 -2.273
C -0.968 -2.722 0.075
H 2.638 0.525 0.419
O 2.931 2.839 1.507
C 1.560 0.601 0.379
C 0.924 1.744 0.859
H -1.543 -3.552 -0.334
C -1.214 -1.461 -0.750
H -1.006 -0.791 -2.809
C -0.462 1.766 0.773
N 0.886 -0.419 -0.134
C 1.730 2.846 1.422
H 1.585 4.539 2.186
N -1.156 0.750 0.261
H -1.026 2.619 1.124
C -0.815 -1.679 -2.208
C -0.451 -0.302 -0.171
O 0.972 3.879 1.839

C#CC[C@H]1CC[C@H](Oc2ccccc2)C1, C14H16O

Vibrational wavenumbers, cm⁻¹: 14, 42, 57, 69, 130, 138, 179, 228, 293, 312, 339, 349, 392, 420, 460, 518, 573, 607, 622, 634, 640, 653, 704, 716, 764, 793, 832, 840, 844, 876, 900, 916, 927, 955, 972, 978, 995, 1006, 1016, 1043, 1054, 1092, 1094, 1106, 1108, 1170, 1190, 1196, 1218, 1235, 1256, 1276, 1300, 1318, 1329, 1330, 1338, 1356, 1359, 1371, 1389, 1395, 1478, 1481, 1488, 1491, 1506, 1532, 1635, 1652, 2170, 3039, 3043, 3054, 3063, 3067, 3071, 3082, 3110, 3113, 3126, 3183, 3190, 3203, 3211, 3220, 3460
Zero-point energy: 165.7 kcal/mol
Entropy at 298.15 K (vibrations below 60 cm^-1 counted as 60): 486.3 J/(mol K)
Rotational constants (GHz): 1.572, 0.288, 0.277

31
C#CC[C@H]1CC[C@H](Oc2ccccc2)C1
C 0.279 -2.018 -0.990
C 0.268 -1.070 0.197
O -1.102 -0.722 0.410
H 1.977 1.852 -2.324
C -0.530 0.397 2.504
H -2.647 2.179 4.479
H 0.679 -1.520 1.102
H -0.971 -1.054 -2.479
H -4.219 1.540 2.666
H 0.630 -1.474 -3.073
C 3.796 -0.726 -2.855
C -2.749 0.460 1.557
H -0.482 -2.790 -0.895
H -0.290 1.435 4.357
H 1.257 -2.498 -1.032
H 2.122 -0.135 -0.300
C -3.186 1.223 2.627
C -0.986 1.165 3.575
C 0.081 -1.104 -2.208
H -3.420 0.172 0.760
H -0.251 0.994 -1.784
C 0.584 0.294 -1.771
H 1.252 1.023 -3.689
H 0.503 0.090 2.472
C 1.665 0.872 -2.690
H 0.917 1.023 0.278
H 4.645 -1.361 -2.921
C -2.306 1.582 3.646
C 1.061 0.124 -0.319
C 2.841 0.008 -2.792
C -1.419 0.041 1.491

C=C[C@H](COC)S/C=C/c1ccc([N+](=O)[O-])cc1, C13H15NO3S

Vibrational wavenumbers, cm⁻¹: 18, 23, 30, 56, 59, 71, 95, 99, 140, 140, 148, 201, 217, 236, 257, 293, 322, 336, 350, 368, 416, 419, 453, 502, 533, 569, 640, 666, 697, 725, 755, 762, 821, 827, 845, 869, 875, 885, 894, 940, 963, 968, 987, 995, 1024, 1031, 1050, 1073, 1123, 1134, 1163, 1177, 1195, 1200, 1218, 1226, 1244, 1272, 1284, 1308, 1314, 1330, 1340, 1349, 1383, 1416, 1439, 1463, 1481, 1501, 1509, 1524, 1533, 1577, 1634, 1643, 1656, 1683, 2979, 3000, 3021, 3058, 3067, 3139, 3148, 3151, 3159, 3181, 3188, 3197, 3233, 3234, 3236
Zero-point energy: 162.9 kcal/mol
Entropy at 298.15 K (vibrations below 60 cm^-1 counted as 60): 592.0 J/(mol K)
Rotational constants (GHz): 1.275, 0.112, 0.104

33
C=C[C@H](COC)S/C=C/c1ccc([N+](=O)[O-])cc1
C 1.015 3.277 1.632
H 2.012 -3.815 -0.565
C -0.359 4.962 0.658
H -2.635 -1.765 -2.483
C 0.949 -3.882 -0.828
C 0.604 0.878 1.247
C 0.331 -2.496 -0.826
H -1.753 -3.159 -0.669
H 0.751 -6.488 -0.802
C 0.136 -0.150 0.521
C -0.873 2.664 0.271
H 1.863 -5.948 0.477
H 1.328 0.684 2.029
C 0.731 4.621 1.443
S 0.521 -1.812 0.862
C -1.105 -2.501 -1.234
C 0.816 -5.983 0.166
O -1.645 6.649 -0.237
H -0.945 -1.077 -2.782
O 0.265 -4.687 0.099
C -1.589 -1.739 -2.215
H 1.863 2.994 2.240
C -1.171 4.001 0.070
H 0.914 -1.866 -1.499
H -2.019 4.310 -0.519
N -0.670 6.377 0.448
H -0.557 0.004 -0.299
H 1.333 5.397 1.888
H 0.869 -4.306 -1.837
H -1.519 1.914 -0.164
H 0.241 -6.540 0.900
O 0.066 7.204 0.969
C 0.232 2.277 1.042